Heats of reaction, computed (isolated molecules, 298.15 K, from a machine-learned potential, ±3 kJ/mol):

reaction	ΔH (kJ/mol)
C=Cc1cnc(N)cn1 + C=CC=C = Nc1cnc(C2CC=CCC2)cn1	-157
C=Cc1cnc(N)cn1 + ClCl = C=Cc1ncc(N)nc1Cl + Cl	-125
C=Cc1cnc(N)cn1 + Br = Nc1cnc(CCBr)cn1	-64
C=Cc1cnc(N)cn1 + [H][H] = CCc1cnc(N)cn1	-117
C=Cc1cnc(N)cn1 + O = Nc1cnc(CCO)cn1	-35
C=Cc1cnc(N)cn1 + Cl = Nc1cnc(CCCl)cn1	-54
C=Cc1cnc(N)cn1 + O[N+](=O)[O-] = C=Cc1cnc(N)c([N+](=O)[O-])n1 + O	-126
C=Cc1cnc(N)cn1 + Br = CC(Br)c1cnc(N)cn1	-67